## Calculated isomers (isolated molecules, 298.15 K)

### C6H6F3NO (±0.2 kcal/mol)

isomer: relative enthalpy (kcal/mol)
C=C/N=C\C=C/OC(F)(F)F: 4.6
C=C/N=C\C=C\OC(F)(F)F: 3.9
C=C/N=C/C=C\OC(F)(F)F: 0.2
C=C/N=C/C=C/OC(F)(F)F: 0.0

### C11H14O (±0.2 kcal/mol)

C[C@@H]1C[C@@H](c2ccccc2)CO1: 0.3
C[C@@H]1C[C@H](c2ccccc2)CO1: 0.0

### C17H26N2S (±0.3 kcal/mol)

CC[C@@H]1CC[C@H]2SCCC[C@@H]2C[C@@H]1/C=C\n1cccn1: 3.8
CC[C@@H]1CC[C@@H]2SCCC[C@H]2C[C@@H]1/C=C\n1cccn1: 0.3
CC[C@@H]1CC[C@@H]2SCCC[C@@H]2C[C@@H]1/C=C/n1cccn1: 0.3
CC[C@@H]1CC[C@H]2SCCC[C@@H]2C[C@@H]1/C=C/n1cccn1: 0.0

### C6H10ClNO (±0.19 kcal/mol)

C=C[C@@H](N)OC/C=C/Cl: 0.3
C=C[C@@H](N)OC/C=C\Cl: 0.0

### C9H14ClN5O4Si (±0.3 kcal/mol)

Cc1c(Cl)c(C(=O)N[Si](C)(C)C[N+](=O)[O-])nn1/C=N\O: 2.9
Cc1c(Cl)c(C(=O)N[Si](C)(C)C[N+](=O)[O-])nn1/C=N/O: 0.0

### C15H18O (±0.3 kcal/mol)

CC[C@H]1C=C[C@H](c2ccc(OC)cc2)C=C1: 0.2
CC[C@H]1C=C[C@@H](c2ccc(OC)cc2)C=C1: 0.0

### C10H18N2OS (±0.2 kcal/mol)

C1CC[C@@]23SCN[C@H]2OCC[C@@H]3NC1: 14.2
C1CC[C@@]23SCN[C@H]2OCC[C@H]3NC1: 5.6
C1CC[C@@]23SCN[C@@H]2OCC[C@H]3NC1: 2.3
C1CC[C@@]23SCN[C@@H]2OCC[C@@H]3NC1: 0.0

### C6H11NO4S (±0.5 kcal/mol)

CS(=O)(=O)[C@@H]1CCC[C@H]1[N+](=O)[O-]: 1.4
CS(=O)(=O)[C@@H]1CC[C@@H]([N+](=O)[O-])C1: 0.0